**Acidities (computed, gas phase, 298.15 K, ±0.5 kcal/mol)**

**CS(=O)C=CCBr**

| ion formed | atom | deprotonation enthalpy (kcal/mol) |
| --- | --- | --- |
| [CH2-]S(=O)C=CCBr | C | 366.8 |

**C=CCOC=CCCO**

| ion formed | atom | deprotonation enthalpy (kcal/mol) |
| --- | --- | --- |
| C=CCOC=CCC[O-] | O | 372.9 |

**CCSC1CCCC1O**

| ion formed | atom | deprotonation enthalpy (kcal/mol) |
| --- | --- | --- |
| CCSC1CCCC1[O-] | O | 369.0 |